## Effects of one substituent, computed (isolated molecules, 298.15 K, ±0.5 kcal/mol)

### Bond dissociation enthalpy

substituent      molecule                product                         bond dissociation enthalpy (kcal/mol)
hydroxymethyl    CCc1ccccc1CO            CCc1c[c]ccc1CO + [H]            112.6
acetyl           CCc1ccccc1C(C)=O        CCc1c[c]ccc1C(C)=O + [H]        112.6
ethyl            CCc1ccccc1CC            CCc1c[c]ccc1CC + [H]            112.7
isopropyl        CCc1ccccc1C(C)C         CCc1c[c]ccc1C(C)C + [H]         112.7
vinyl            C=Cc1ccccc1CC           C=Cc1cc[c]cc1CC + [H]           112.7
tert-butyl       CCc1ccccc1C(C)(C)C      CCc1c[c]ccc1C(C)(C)C + [H]      112.8
methylsulfonyl   CCc1ccccc1S(C)(=O)=O    CCc1c[c]ccc1S(C)(=O)=O + [H]    112.8
trifluoromethyl  CCc1ccccc1C(F)(F)F      CCc1c[c]ccc1C(F)(F)F + [H]      112.8
cyano            CCc1ccccc1C#N           CCc1c[c]ccc1C#N + [H]           112.9
dimethylamino    CCc1ccccc1N(C)C         CCc1c[c]ccc1N(C)C + [H]         112.9
nitro            CCc1ccccc1[N+](=O)[O-]  CCc1c[c]ccc1[N+](=O)[O-] + [H]  113.1
fluoro           CCc1ccccc1F             CCc1c[c]ccc1F + [H]             113.4

### Deprotonation enthalpy

substituent      molecule                product                     deprotonation enthalpy (kcal/mol)
nitro            CC(=O)NCOC[N+](=O)[O-]  CC(=O)NCO[CH-][N+](=O)[O-]  345.0
formyl           CC(=O)NCOCC=O           CC(=O)NCO[CH-]C=O           345.8
acetyl           CC(=O)COCNC(C)=O        CC(=O)[CH-]OCNC(C)=O        348.5
methoxycarbonyl  COC(=O)COCNC(C)=O       COC(=O)[CH-]OCNC(C)=O       356.0
methylsulfonyl   CC(=O)NCOCS(C)(=O)=O    CC(=O)NCO[CH-]S(C)(=O)=O    357.8
carboxy          CC(=O)NCOCC(=O)O        CC(=O)NCO[CH-]C(=O)O        360.7
carbamoyl        CC(=O)NCOCC(N)=O        CC(=O)NCO[CH-]C(N)=O        362.4
cyano            CC(=O)NCOCC#N           CC(=O)NCO[CH-]C#N           367.9

### Proton affinity

substituent      molecule                             product                                  proton affinity (kcal/mol)
trifluoromethyl  O=C(O)CC(=O)OC(F)(F)F                O=C(O)CC(=[OH+])OC(F)(F)F                191.7
4-nitrophenyl    O=C(O)CC(=O)Oc1ccc([N+](=O)[O-])cc1  O=C(O)CC(=[OH+])Oc1ccc([N+](=O)[O-])cc1  198.3
4-cyanophenyl    N#Cc1ccc(OC(=O)CC(=O)O)cc1           N#Cc1ccc(OC(=[OH+])CC(=O)O)cc1           198.8
dihydroxyboryl   O=C(O)CC(=O)OB(O)O                   O=C(O)CC(=[OH+])OB(O)O                   199.6
amino            NOC(=O)CC(=O)O                       NOC(=[OH+])CC(=O)O                       201.3
4-chlorophenyl   O=C(O)CC(=O)Oc1ccc(Cl)cc1            O=C(O)CC(=[OH+])Oc1ccc(Cl)cc1            203.5
4-fluorophenyl   O=C(O)CC(=O)Oc1ccc(F)cc1             O=C(O)CC(=[OH+])Oc1ccc(F)cc1             203.7
methylthio       CSOC(=O)CC(=O)O                      CSOC(=[OH+])CC(=O)O                      204.8
isopropenyl      C=C(C)OC(=O)CC(=O)O                  C=C(C)OC(=[OH+])CC(=O)O                  206.0
dimethylamino    CN(C)OC(=O)CC(=O)O                   CN(C)OC(=[OH+])CC(=O)O                   207.3
4-methylphenyl   Cc1ccc(OC(=O)CC(=O)O)cc1             Cc1ccc(OC(=[OH+])CC(=O)O)cc1             207.7
2-oxopropyl      CC(=O)COC(=O)CC(=O)O                 CC(=O)COC(=[OH+])CC(=O)O                 207.9